Bonds broken and formed (calculated, gas phase, 298.15 K, bond dissociation enthalpies in kcal/mol, from a machine-learned potential, ±0.6 kcal/mol)

CSc1cccc(OCN(C)C)c1 + Cl (hydrogen chloride) → CSc1cccc(OCCl)c1 + CNC (dimethylamine); broken C-N in CSc1cccc(OCN(C)C)c1 81.0, Cl-H in Cl (hydrogen chloride) 103.0; formed C-Cl in CSc1cccc(OCCl)c1 82.7, N-H in CNC (dimethylamine) 93.8; ΔH 184.0 - 176.5 = 7.5 kcal/mol

CSc1cccc(OCO)c1 + ClCl (chlorine) → Cl (hydrogen chloride) + CSc1cc(OCO)ccc1Cl; broken H-C in CSc1cccc(OCO)c1 114.2, Cl-Cl in ClCl (chlorine) 57.8; formed H-Cl in Cl (hydrogen chloride) 103.0, C-Cl in CSc1cc(OCO)ccc1Cl 96.2; ΔH 172.0 - 199.2 = -27.2 kcal/mol

Cc1cccc(OCC(F)(F)F)c1 + ClCl (chlorine) → Cl (hydrogen chloride) + Cc1cc(OCC(F)(F)F)ccc1Cl; broken H-C in Cc1cccc(OCC(F)(F)F)c1 113.7, Cl-Cl in ClCl (chlorine) 57.8; formed H-Cl in Cl (hydrogen chloride) 103.0, C-Cl in Cc1cc(OCC(F)(F)F)ccc1Cl 98.0; ΔH 171.5 - 201.0 = -29.5 kcal/mol

Cc1cccc(OCCN)c1 + O (water) → Cc1cccc(OCCO)c1 + N (ammonia); broken C-N in Cc1cccc(OCCN)c1 87.3, O-H in O (water) 118.6; formed C-O in Cc1cccc(OCCO)c1 96.0, N-H in N (ammonia) 107.2; ΔH 205.9 - 203.2 = 2.7 kcal/mol